Reaction enthalpies from bond strengths (calculated, gas phase, 298.15 K, bond dissociation enthalpies in kcal/mol, from a machine-learned potential, ±0.5 kcal/mol):

COCCN=C[SiH3] + chloromethane (CCl) → CN=C[SiH3] + COCCCl; broken N-C in COCCN=C[SiH3] 70.3, C-Cl in chloromethane (CCl) 83.6; formed N-C in CN=C[SiH3] 66.3, C-Cl in COCCCl 84.8; ΔH 153.9 - 151.1 = 2.8 kcal/mol

COCN=CC(N)=O + chlorine (ClCl) → COCN=CCl + NC(=O)Cl; broken C-C in COCN=CC(N)=O 89.1, Cl-Cl in chlorine (ClCl) 57.8; formed C-Cl in COCN=CCl 87.3, C-Cl in NC(=O)Cl 84.4; ΔH 146.9 - 171.7 = -24.8 kcal/mol